# Bonds broken and formed, calculated (gas phase, 298.15 K, bond dissociation enthalpies in kcal/mol, ±0.5 kcal/mol)

CC(=O)[Si](C)(C)C + S → CS + C[Si](C)(C)C=O; broken C-C in CC(=O)[Si](C)(C)C 74.7, S-H in S 90.9; formed C-S in CS 74.4, C-H in C[Si](C)(C)C=O 78.4; ΔH 165.6 - 152.8 = 12.8 kcal/mol

CC(=O)c1ccncc1 + OO → CO + O=C(O)c1ccncc1; broken C-C in CC(=O)c1ccncc1 86.0, O-O in OO 50.1; formed C-O in CO 91.8, C-O in O=C(O)c1ccncc1 110.3; ΔH 136.1 - 202.1 = -66.0 kcal/mol

CC(C)(C)CC(=O)O + OO → CC(C)(CO)CC(=O)O + O; broken C-H in CC(C)(C)CC(=O)O 102.8, O-O in OO 50.1; formed C-O in CC(C)(CO)CC(=O)O 97.8, H-O in O 118.6; ΔH 152.9 - 216.4 = -63.5 kcal/mol